Calculated bond strengths of O=P(O)(O)OCC(O)c1ccco1 (gas phase, 298.15 K, ±2 kJ/mol):

| bond | radicals formed | bond dissociation enthalpy (kJ/mol) |
| --- | --- | --- |
| O-P | O=[P](O)OCC(O)c1ccco1 + hydroxyl radical ([OH]) | 525.1 |
| C-H | O=P(O)(O)OCC(O)c1[c]cco1 + hydrogen atom ([H]) | 503.3 |
| C-H | O=P(O)(O)OCC(O)c1c[c]co1 + hydrogen atom ([H]) | 503.1 |
| C-H | O=P(O)(O)OCC(O)c1cc[c]o1 + hydrogen atom ([H]) | 502.8 |
| O-H | [O]P(=O)(O)OCC(O)c1ccco1 + hydrogen atom ([H]) | 493.4 |
| O-P | O=[P](O)O + [O]CC(O)c1ccco1 | 487.1 |
| O-H | [O]C(COP(=O)(O)O)c1ccco1 + hydrogen atom ([H]) | 462.2 |
| C-C | O=P(O)(O)OC[CH]O + [c]1ccco1 | 440.8 |
| C-H | O=P(O)(O)O[CH]C(O)c1ccco1 + hydrogen atom ([H]) | 420.9 |
| C-O | [O]P(=O)(O)O + [CH2]C(O)c1ccco1 | 412.0 |
| C-O | O=P(O)(O)OC[CH]c1ccco1 + hydroxyl radical ([OH]) | 354.5 |
| C-H | O=P(O)(O)OC[C](O)c1ccco1 + hydrogen atom ([H]) | 339.3 |
| C-C | [CH2]OP(=O)(O)O + O[CH]c1ccco1 | 323.5 |